**Effects of one substituent, calculated (gas phase, 298.15 K, machine-learned potential, ±0.5 kcal/mol)**

Bond dissociation enthalpy:

substituent	molecule	product	bond dissociation enthalpy (kcal/mol)
methyl	C=Cc1cncc(C)c1	C=Cc1cn[c]c(C)c1 + [H]	107.0
hydroxymethyl	C=Cc1cncc(CO)c1	C=Cc1cn[c]c(CO)c1 + [H]	107.1
ethyl	C=Cc1cncc(CC)c1	C=Cc1cn[c]c(CC)c1 + [H]	107.1
chloro	C=Cc1cncc(Cl)c1	C=Cc1cn[c]c(Cl)c1 + [H]	108.9
nitro	C=Cc1cncc([N+](=O)[O-])c1	C=Cc1cn[c]c([N+](=O)[O-])c1 + [H]	109.6

substituent	molecule	product	bond dissociation enthalpy (kcal/mol)
ethyl	CCc1nc(C(C)=O)c[nH]1	CCc1nc(C(C)=O)[c][nH]1 + [H]	121.4
acetyl	CC(=O)c1c[nH]c(C(C)=O)n1	CC(=O)c1[c][nH]c(C(C)=O)n1 + [H]	121.7
chloro	CC(=O)c1c[nH]c(Cl)n1	CC(=O)c1[c][nH]c(Cl)n1 + [H]	121.9
hydroxy	CC(=O)c1c[nH]c(O)n1	CC(=O)c1[c][nH]c(O)n1 + [H]	122.1
methylsulfonyl	CC(=O)c1c[nH]c(S(C)(=O)=O)n1	CC(=O)c1[c][nH]c(S(C)(=O)=O)n1 + [H]	122.2

Deprotonation enthalpy:

substituent	molecule	product	deprotonation enthalpy (kcal/mol)
cyano	CS(=O)(=O)CC(=O)Nc1cccc(C#N)c1	CS(=O)(=O)[CH-]C(=O)Nc1cccc(C#N)c1	330.0
chloro	CS(=O)(=O)CC(=O)Nc1cccc(Cl)c1	CS(=O)(=O)[CH-]C(=O)Nc1cccc(Cl)c1	333.8
methoxycarbonyl	COC(=O)c1cccc(NC(=O)CS(C)(=O)=O)c1	COC(=O)c1cccc(NC(=O)[CH-]S(C)(=O)=O)c1	334.7
hydroxy	CS(=O)(=O)CC(=O)Nc1cccc(O)c1	CS(=O)(=O)[CH-]C(=O)Nc1cccc(O)c1	335.5
vinyl	C=Cc1cccc(NC(=O)CS(C)(=O)=O)c1	C=Cc1cccc(NC(=O)[CH-]S(C)(=O)=O)c1	336.4